A distorted molecule, calculated positions (Å) and forces (kJ/mol/Å, ±0.9). Atoms in the order of the SMILES, hydrogens last

OOC/C=C\CCl

Energy above the relaxed shape: 205.3 kJ/mol

Positions:
O1 0.411 2.160 -0.285
O2 0.809 1.012 -1.076
C3 1.598 0.364 -0.093
C4 0.737 -0.508 0.838
C5 -0.667 -0.954 0.757
C6 -1.334 -0.936 -0.584
Cl7 -2.632 0.580 -0.492
H8 -0.543 1.969 -0.115
H9 2.372 0.830 0.341
H10 2.197 -0.503 -0.710
H11 1.078 -0.698 2.035
H12 -1.153 -1.368 1.522
H13 -1.898 -1.812 -0.704
H14 -0.748 -0.629 -1.443

Forces:
O1 -136.2 64.4 -9.7
O2 114.3 38.2 135.1
C3 -211.8 -686.7 -347.9
C4 -357.6 -82.8 439.2
C5 657.3 319.5 -481.2
C6 -31.1 230.0 129.6
Cl7 92.6 -135.6 -16.5
H8 68.5 4.4 -24.8
H9 198.9 251.7 165.9
H10 -119.9 182.3 86.3
H11 -30.7 68.2 -341.1
H12 -143.7 -152.2 287.2
H13 -104.3 -79.2 -51.7
H14 3.4 -22.4 29.4